**Bonds broken and formed, calculated (isolated molecules, 298.15 K, bond dissociation enthalpies in kcal/mol, machine-learned potential, ±0.6 kcal/mol)**

O=C(CBr)Nc1cccc(C(=O)O)c1 + hydrogen fluoride, F → O=C(O)F + O=C(CBr)Nc1ccccc1: ΔH 8.9 kcal/mol
  broken: C-C in O=C(CBr)Nc1cccc(C(=O)O)c1 106.9, F-H in hydrogen fluoride, F 136.3
  formed: C-F in O=C(O)F 121.6, C-H in O=C(CBr)Nc1ccccc1 112.7

COc1ccc(C=Cc2ccc(C)cc2)cc1 + hydrogen, [H][H] → C=Cc1ccc(C)cc1 + anisole, COc1ccccc1: ΔH -2.3 kcal/mol
  broken: C-C in COc1ccc(C=Cc2ccc(C)cc2)cc1 118.2, H-H in hydrogen, [H][H] 104.1
  formed: C-H in C=Cc1ccc(C)cc1 110.9, C-H in anisole, COc1ccccc1 113.7